Computed heats of reaction (isolated molecules, 298.15 K, machine-learned potential, ±0.6 kcal/mol)

reaction	heat of reaction (kcal/mol)	ΔG (kcal/mol)
C#CCCCC=NO + O → C#CCCCC=O + NO	12.0	11.0
C#CCCCC(O)O → C#CCCCC=O + O	6.2	-5.2
COC(=O)C(Cl)C#CCF + Cl → COC(=O)CC#CCF + ClCl	22.1	21.7
CO + O=C(O)CC#CCF → COC(=O)CC#CCF + O	-5.2	-3.9
NN1CCN(Br)C(Cl)C1 + Cl → NN1CCN(Br)CC1 + ClCl	28.9	28.4
NN1CCN(Br)CC1Cl + Cl → NN1CCN(Br)CC1 + ClCl	31.1	30.4
N#CC(CCl)OC(F)(F)F + Cl → CC(C#N)OC(F)(F)F + ClCl	24.2	23.7
CC#N + CCOC(F)(F)F → CC(C#N)OC(F)(F)F + C	3.9	5.5
CC + NC(=S)NOC=O → CC(=O)ONC(N)=S + C	-10.9	-10.8
NC(=S)NOC(=O)CCl + Cl → CC(=O)ONC(N)=S + ClCl	22.3	21.1
CC=C(Cl)C[N+](=O)[O-] → CC=C=C[N+](=O)[O-] + Cl	27.5	16.8
CC=C1CC=CCC1[N+](=O)[O-] → CC=C=C[N+](=O)[O-] + C=CC=C	55.0	40.0